Conformers, calculated (gas phase, atoms numbered as in the SMILES, hydrogens last, machine-learned potential, ±0.4 kJ/mol)

C#C/C=C\c1cccc(OC)c1

conformer  shape                                  relative energy (kJ/mol)
1          C3-C4-C5-C6 179°; C8-C9-O10-C11 -180°  0.0
2          C3-C4-C5-C6 178°; C8-C9-O10-C11 0°     3.7
3          C3-C4-C5-C6 0°; C8-C9-O10-C11 0°       3.7

C#C/C=C/c1cccc([N+](=O)[O-])c1

conformer  shape                                 relative energy (kJ/mol)
1          C3-C4-C5-C6 172°; C8-C9-N10-O11 178°  0.0
2          C3-C4-C5-C6 1°; C8-C9-N10-O11 0°      0.5

C#C/C=C\c1cccc([N+](=O)[O-])c1

conformer  shape                                 relative energy (kJ/mol)
1          C3-C4-C5-C6 180°; C8-C9-N10-O11 179°  0.0
2          C3-C4-C5-C6 1°; C8-C9-N10-O11 0°      0.8